Geometry and vibrations, calculated (isolated molecules, Å, at the energy minimum)

CO[C@@H]1CC=CCC1, C7H12O:

20
CO[C@@H]1CC=CCC1
C 0.79 -2.20 -1.59
H -1.46 0.43 -0.90
H 0.05 -1.22 2.06
C -0.29 1.94 1.22
H 1.83 -2.18 -1.26
H 0.01 0.46 -1.87
O -0.08 -1.87 -0.53
H 0.67 -1.54 -2.44
C -0.48 -0.55 1.39
H 0.53 -3.21 -1.89
H -0.74 0.95 3.01
H 1.26 -0.45 0.13
C 0.17 -0.58 0.02
H -1.50 -0.95 1.29
H 1.05 2.11 -0.43
H -0.56 2.69 -0.76
H -0.31 2.91 1.70
C -0.52 0.84 1.95
C -0.38 0.54 -0.85
C -0.01 1.89 -0.25

Harmonic vibrations (cm^-1): 77, 125, 186, 202, 286, 377, 389, 453, 485, 518, 665, 746, 826, 891, 930, 945, 978, 991, 1041, 1063, 1091, 1127, 1153, 1161, 1185, 1209, 1230, 1257, 1284, 1335, 1340, 1375, 1398, 1412, 1428, 1480, 1483, 1488, 1502, 1505, 1518, 1703, 2963, 3000, 3017, 3031, 3039, 3059, 3068, 3079, 3096, 3137, 3155, 3177
Zero-point energy: 470 kJ/mol
Entropy at 298.15 K (vibrations below 60 cm^-1 counted as 60): 365.9 J/(mol K)
Rotational constants (GHz): 4.183, 1.446, 1.150

CC(=O)N[C@@H]1NCO[C@@H]2CCSCCC[C@@H]12, C11H20N2O2S:

36
CC(=O)N[C@@H]1NCO[C@@H]2CCSCCC[C@@H]12
C 1.72 0.18 -2.63
H -2.13 1.41 2.27
H -3.18 1.97 0.23
H -0.81 -0.30 3.78
H 2.03 0.54 -0.17
C -0.50 1.11 -0.14
H -1.77 1.75 -1.75
H 0.93 -1.56 -1.89
H 2.22 0.06 -4.69
C -1.75 0.95 -1.01
H -3.90 0.86 -0.93
C 2.34 -1.21 1.80
O 2.22 1.27 -2.41
C -2.32 0.35 2.42
H 0.66 0.79 2.24
H 0.49 0.12 -4.36
C 0.10 -0.20 0.42
S -3.29 -0.28 1.01
C -3.06 1.00 -0.25
C 1.47 -0.40 -0.24
H -0.52 -1.06 0.15
N 2.18 -1.50 0.39
H 3.09 -1.60 -0.05
H 2.93 -1.99 2.27
H -1.27 -1.51 2.61
N 1.33 -0.67 -1.64
H -0.72 1.80 0.67
C 0.23 -0.18 1.95
O 1.09 -1.21 2.43
C -1.05 -0.45 2.73
H 2.83 -0.23 1.96
H 0.27 1.60 -0.74
C 1.44 -0.30 -4.03
H 1.38 -1.39 -4.10
H -1.69 0.01 -1.57
H -2.98 0.27 3.28

Harmonic vibrations (cm^-1): 30, 50, 56, 59, 75, 126, 158, 184, 221, 230, 249, 254, 288, 309, 349, 379, 407, 428, 473, 475, 486, 503, 519, 536, 621, 636, 650, 667, 708, 792, 836, 854, 879, 890, 921, 955, 980, 988, 1012, 1041, 1049, 1059, 1069, 1081, 1084, 1110, 1117, 1122, 1160, 1171, 1197, 1206, 1225, 1242, 1253, 1265, 1283, 1287, 1300, 1311, 1329, 1344, 1351, 1369, 1376, 1390, 1401, 1404, 1410, 1417, 1441, 1463, 1470, 1472, 1478, 1486, 1488, 1497, 1519, 1524, 1552, 1746, 2910, 2949, 3006, 3022, 3036, 3038, 3040, 3048, 3054, 3060, 3071, 3079, 3089, 3098, 3111, 3120, 3130, 3163, 3509, 3633
Zero-point energy: 825 kJ/mol
Entropy at 298.15 K (vibrations below 60 cm^-1 counted as 60): 534.8 J/(mol K)
Rotational constants (GHz): 0.625, 0.362, 0.253

CC/C(=N/C)c1ccncc1, C9H12N2:

23
CC/C(=N/C)c1ccncc1
C -0.39 -0.32 0.04
C -2.58 -1.03 0.72
C -1.26 -0.71 1.05
H -0.93 -0.77 2.08
H -2.64 -0.55 -2.48
N -3.07 -0.98 -0.52
H 2.26 1.32 1.49
H -3.27 -1.35 1.49
C 1.21 1.26 1.23
C 1.93 -1.73 -0.93
C -2.22 -0.59 -1.48
H 1.31 2.73 -0.35
C 0.73 2.54 0.55
H -0.32 2.47 0.27
H 0.85 3.39 1.21
H 0.64 1.11 2.16
C 1.03 0.05 0.35
H 2.26 -1.47 -1.94
H 2.62 -2.48 -0.56
N 2.06 -0.55 -0.09
H -0.26 0.04 -2.08
C -0.89 -0.26 -1.26
H 0.93 -2.15 -0.98

Harmonic vibrations (cm^-1): 38, 57, 95, 124, 171, 212, 221, 278, 305, 371, 380, 457, 518, 589, 667, 690, 730, 768, 799, 838, 891, 960, 983, 991, 1005, 1007, 1076, 1090, 1093, 1109, 1130, 1136, 1182, 1242, 1248, 1279, 1316, 1352, 1360, 1414, 1439, 1441, 1482, 1494, 1508, 1511, 1513, 1528, 1595, 1642, 1710, 3024, 3037, 3041, 3099, 3106, 3115, 3124, 3125, 3173, 3174, 3196, 3197
Zero-point energy: 511 kJ/mol
Entropy at 298.15 K (vibrations below 60 cm^-1 counted as 60): 430.2 J/(mol K)
Rotational constants (GHz): 1.622, 0.846, 0.697

N/C=C/C(=O)CCF, C5H8FNO:

16
N/C=C/C(=O)CCF
H 1.27 0.85 -2.73
H 0.34 0.00 1.72
H -0.07 1.96 -2.42
C 0.86 1.18 -0.64
H -0.88 -1.70 3.20
C 0.91 1.63 -2.07
N -1.20 -2.16 2.37
H -1.51 -2.01 0.33
H 0.53 2.00 0.01
C -1.00 -1.56 1.17
C -0.07 -0.00 -0.45
O -0.65 -0.50 -1.40
F 1.78 2.71 -2.17
H 1.86 0.90 -0.30
H -1.96 -2.80 2.47
C -0.21 -0.49 0.92

Harmonic vibrations (cm^-1): 50, 90, 112, 132, 215, 237, 289, 325, 407, 449, 523, 569, 728, 794, 822, 942, 1014, 1024, 1067, 1079, 1096, 1130, 1228, 1292, 1313, 1324, 1326, 1401, 1436, 1476, 1526, 1643, 1679, 1738, 3043, 3084, 3088, 3145, 3176, 3189, 3617, 3741
Zero-point energy: 338 kJ/mol
Entropy at 298.15 K (vibrations below 60 cm^-1 counted as 60): 393.9 J/(mol K)
Rotational constants (GHz): 7.775, 0.742, 0.683

N/C=C\C(=O)CCF, C5H8FNO:

16
N/C=C\C(=O)CCF
C -2.20 -0.61 1.19
C 2.05 0.56 -1.08
H -2.29 0.36 1.66
H -1.43 -1.50 -0.60
H 3.63 1.26 -0.00
H -2.00 0.14 -0.81
C -0.05 -0.00 0.05
O 0.35 0.30 1.18
H 2.63 0.63 -1.99
N 2.69 0.94 0.03
C 0.76 0.11 -1.13
C -1.46 -0.52 -0.13
H 2.18 0.89 0.90
H -1.71 -1.29 1.87
F -3.48 -1.09 0.95
H 0.35 -0.17 -2.09

Harmonic vibrations (cm^-1): 45, 77, 132, 136, 239, 272, 330, 389, 415, 507, 590, 744, 758, 765, 811, 936, 1012, 1031, 1078, 1082, 1113, 1157, 1182, 1229, 1313, 1324, 1341, 1429, 1477, 1494, 1526, 1559, 1654, 1704, 3049, 3086, 3090, 3144, 3183, 3220, 3517, 3741
Zero-point energy: 340 kJ/mol
Entropy at 298.15 K (vibrations below 60 cm^-1 counted as 60): 386.6 J/(mol K)
Rotational constants (GHz): 7.259, 0.855, 0.772